**Tautomers, calculated (isolated molecules, 298.15 K, ±0.018 eV)**

tautomer A: tautomer B, ΔH (A to B) (eV), ΔG (A to B) (eV), B at equilibrium (%)
C#CCC(=O)N(C)CN: C#CC=C(O)N(C)CN, 0.587, 0.597, <1